# Conformers (calculated, gas phase, atoms numbered as in the SMILES, hydrogens last, machine-learned potential, ±0.1 kcal/mol)

## CP(C)[C@H]1C[C@@H]2CCCOO[C@]2(C(N)=O)C1

| conformer | shape | relative energy (kcal/mol) |
| --- | --- | --- |
| 1 | C1-P2-C4-C5 74°; O11-C12-C13-N14 -27°; C12-C13-N14-H33 22° | 0.00 |
| 2 | C1-P2-C4-C5 -48°; O11-C12-C13-N14 -21°; C12-C13-N14-H33 176° | 0.71 |
| 3 | C1-P2-C4-C5 172°; O11-C12-C13-N14 -24°; C12-C13-N14-H33 21° | 1.08 |
| 4 | C1-P2-C4-C5 -73°; O11-C12-C13-N14 -22°; C12-C13-N14-H33 175° | 2.12 |

## CP(C)[C@H]1C[C@@H]2CCCOO[C@@]2(C(N)=O)C1

| conformer | shape | relative energy (kcal/mol) |
| --- | --- | --- |
| 1 | C1-P2-C4-C5 176°; O11-C12-C13-N14 22°; C12-C13-N14-H33 -176° | 0.00 |
| 2 | C1-P2-C4-C5 56°; O11-C12-C13-N14 22°; C12-C13-N14-H33 -176° | 1.05 |